## Calculated bond dissociation enthalpies (gas phase, 298.15 K, some bonds left out, ±0.02 eV)

### CC(C)C1CCN(c2ccccc2)CC1

bond: radicals formed | bond dissociation enthalpy (eV)
C-C: [CH3] (methyl radical) + C[CH]C1CCN(c2ccccc2)CC1 | 3.787
C-C: C[CH]C (isopropyl radical) + [CH]1CCN(c2ccccc2)CC1 | 3.743
C-N: CC(C)C1CC[N]CC1 + [c]1ccccc1 (phenyl radical) | 4.149
C-H: [CH2]C(C)C1CCN(c2ccccc2)CC1 + [H] (hydrogen atom) | 4.403
C-H: C[C](C)C1CCN(c2ccccc2)CC1 + [H] (hydrogen atom) | 4.195
C-H: CC(C)[C]1CCN(c2ccccc2)CC1 + [H] (hydrogen atom) | 4.226
C-H: CC(C)C1[CH]CN(c2ccccc2)CC1 + [H] (hydrogen atom) | 4.353
C-H: CC(C)C1C[CH]N(c2ccccc2)CC1 + [H] (hydrogen atom) | 4.075
C-H: CC(C)C1CCN(c2[c]cccc2)CC1 + [H] (hydrogen atom) | 4.829
C-H: CC(C)C1CCN(c2c[c]ccc2)CC1 + [H] (hydrogen atom) | 4.859
C-H: CC(C)C1CCN(c2cc[c]cc2)CC1 + [H] (hydrogen atom) | 4.918

### CC(C)C1CCNCC1

C-C: [CH3] (methyl radical) + C[CH]C1CCNCC1 | 3.783
C-C: C[CH]C (isopropyl radical) + [CH]1CCNCC1 | 3.723
C-H: [CH2]C(C)C1CCNCC1 + [H] (hydrogen atom) | 4.397
C-H: C[C](C)C1CCNCC1 + [H] (hydrogen atom) | 4.190
C-H: CC(C)[C]1CCNCC1 + [H] (hydrogen atom) | 4.214
C-H: CC(C)C1[CH]CNCC1 + [H] (hydrogen atom) | 4.330
C-H: CC(C)C1C[CH]NCC1 + [H] (hydrogen atom) | 3.980
N-H: CC(C)C1CC[N]CC1 + [H] (hydrogen atom) | 4.122

### CC(C)N1CCC(Br)CC1

C-C: [CH3] (methyl radical) + C[CH]N1CCC(Br)CC1 | 3.522
C-N: C[CH]C (isopropyl radical) + BrC1CC[N]CC1 | 3.426
C-Br: CC(C)N1CC[CH]CC1 + [Br] (bromine atom) | 3.134
C-H: [CH2]C(C)N1CCC(Br)CC1 + [H] (hydrogen atom) | 4.418
C-H: C[C](C)N1CCC(Br)CC1 + [H] (hydrogen atom) | 4.008
C-H: CC(C)N1[CH]CC(Br)CC1 + [H] (hydrogen atom) | 3.947
C-H: CC(C)N1CC[C](Br)CC1 + [H] (hydrogen atom) | 4.231

### CC(C)N1CCC(C(F)(F)F)CC1

C-C: [CH3] (methyl radical) + C[CH]N1CCC(C(F)(F)F)CC1 | 3.522
C-N: C[CH]C (isopropyl radical) + FC(F)(F)C1CC[N]CC1 | 3.443
C-C: CC(C)N1CC[CH]CC1 + F[C](F)F | 4.390
C-F: CC(C)N1CCC([C](F)F)CC1 + [F] (fluorine atom) | 5.542
C-H: [CH2]C(C)N1CCC(C(F)(F)F)CC1 + [H] (hydrogen atom) | 4.405
C-H: C[C](C)N1CCC(C(F)(F)F)CC1 + [H] (hydrogen atom) | 4.011
C-H: CC(C)N1[CH]CC(C(F)(F)F)CC1 + [H] (hydrogen atom) | 4.033
C-H: CC(C)N1C[CH]C(C(F)(F)F)CC1 + [H] (hydrogen atom) | 4.400
C-H: CC(C)N1CC[C](C(F)(F)F)CC1 + [H] (hydrogen atom) | 4.321